Geometry and vibrations, computed (isolated molecules, Å, at the energy minimum)

C=C(/C=C/N(C)C)[Si](C)(C)C, C9H19NSi:

Vibrational wavenumbers, cm⁻¹: 42, 50, 87, 109, 120, 135, 165, 171, 185, 197, 199, 218, 229, 233, 244, 276, 342, 355, 405, 474, 506, 535, 614, 680, 689, 698, 700, 708, 772, 777, 848, 861, 863, 875, 886, 911, 965, 1013, 1084, 1116, 1127, 1173, 1234, 1285, 1289, 1294, 1296, 1333, 1360, 1388, 1441, 1448, 1457, 1461, 1462, 1470, 1471, 1473, 1480, 1492, 1498, 1515, 1528, 1610, 1685, 2974, 2980, 3028, 3028, 3028, 3084, 3088, 3106, 3106, 3109, 3116, 3117, 3118, 3118, 3129, 3133, 3150, 3179, 3218
Zero-point energy: 163.6 kcal/mol
Entropy at 298.15 K (vibrations below 60 cm^-1 counted as 60): 520.6 J/(mol K)
Rotational constants (GHz): 1.547, 0.498, 0.433

30
C9H19NSi
C -0.444 0.253 2.746
C -0.141 0.096 1.440
C -0.750 1.002 0.469
C -0.528 0.958 -0.861
N -1.007 1.840 -1.813
C -1.984 2.809 -1.376
C -1.287 1.259 -3.111
Si 1.046 -1.280 0.959
C 0.220 -2.496 -0.202
C 1.570 -2.211 2.492
C 2.581 -0.572 0.154
H -0.032 -0.385 3.514
H -1.119 1.036 3.076
H -1.412 1.759 0.873
H 0.113 0.193 -1.282
H -1.578 3.404 -0.561
H -2.217 3.473 -2.205
H -2.913 2.336 -1.031
H -1.375 2.051 -3.852
H -2.215 0.673 -3.114
H -0.467 0.606 -3.401
H -0.675 -2.916 0.260
H -0.080 -2.044 -1.147
H 0.899 -3.320 -0.428
H 2.262 -3.008 2.214
H 0.720 -2.671 2.998
H 2.080 -1.562 3.205
H 2.365 -0.032 -0.767
H 3.079 0.122 0.833
H 3.286 -1.371 -0.083

CS(=O)(=O)[C@@H](C#N)CCN, C5H10N2O2S:

Vibrational wavenumbers, cm⁻¹: 45, 52, 114, 132, 154, 194, 206, 252, 274, 291, 303, 356, 425, 478, 509, 554, 562, 746, 779, 827, 872, 920, 968, 980, 985, 1020, 1092, 1115, 1162, 1188, 1200, 1287, 1327, 1356, 1361, 1386, 1389, 1429, 1460, 1464, 1494, 1521, 1663, 2290, 3016, 3059, 3062, 3083, 3087, 3122, 3169, 3179, 3511, 3600
Zero-point energy: 100.2 kcal/mol
Entropy at 298.15 K (vibrations below 60 cm^-1 counted as 60): 442.1 J/(mol K)
Rotational constants (GHz): 1.664, 0.850, 0.692

20
C5H10N2O2S
C 1.925 0.163 2.302
S 1.812 -0.072 0.559
O 2.108 -1.441 0.259
O 2.523 0.983 -0.095
C 0.053 0.139 0.211
C -0.421 1.413 0.737
N -0.797 2.422 1.160
C -0.165 0.016 -1.300
C -1.649 -0.032 -1.633
N -2.275 -1.167 -0.960
H 1.627 1.178 2.547
H 2.973 0.002 2.547
H 1.303 -0.573 2.801
H -0.469 -0.674 0.718
H 0.316 0.852 -1.805
H 0.322 -0.903 -1.630
H -2.131 0.879 -1.278
H -1.756 -0.050 -2.722
H -3.282 -1.100 -1.007
H -2.017 -2.034 -1.413

CC#CC[C@@H](CC=O)Oc1ccccc1, C13H14O2:

Vibrational wavenumbers, cm⁻¹: 31, 38, 47, 53, 64, 86, 108, 159, 195, 220, 236, 271, 277, 352, 377, 402, 422, 459, 520, 540, 592, 618, 652, 707, 763, 766, 801, 845, 849, 876, 912, 966, 983, 998, 999, 1014, 1046, 1056, 1058, 1083, 1099, 1111, 1142, 1170, 1171, 1191, 1206, 1264, 1274, 1316, 1321, 1333, 1364, 1399, 1416, 1419, 1421, 1470, 1489, 1491, 1492, 1493, 1534, 1636, 1652, 1769, 2320, 2950, 3046, 3049, 3051, 3069, 3102, 3106, 3122, 3127, 3184, 3191, 3203, 3208, 3213
Zero-point energy: 148.7 kcal/mol
Entropy at 298.15 K (vibrations below 60 cm^-1 counted as 60): 524.6 J/(mol K)
Rotational constants (GHz): 1.517, 0.290, 0.256

29
C13H14O2
C 3.585 -1.855 -3.144
C 2.293 -1.880 -2.467
C 1.233 -1.905 -1.892
C -0.027 -1.843 -1.154
C -0.099 -0.577 -0.310
C 0.113 0.675 -1.162
C 1.568 1.061 -1.263
O 2.299 1.103 -0.302
O -1.392 -0.588 0.276
C -1.622 0.252 1.329
C -2.936 0.271 1.798
C -3.276 1.077 2.872
C -2.314 1.874 3.489
C -1.012 1.852 3.014
C -0.651 1.047 1.934
H 4.180 -2.723 -2.869
H 4.142 -0.962 -2.865
H 3.458 -1.857 -4.225
H -0.873 -1.846 -1.844
H -0.133 -2.711 -0.504
H 0.666 -0.619 0.467
H -0.398 1.516 -0.687
H -0.317 0.540 -2.155
H 1.941 1.342 -2.261
H -3.669 -0.352 1.307
H -4.296 1.082 3.228
H -2.580 2.504 4.325
H -0.254 2.467 3.480
H 0.371 1.057 1.585

NCC(CCO)CCO, C6H15NO2:

Vibrational wavenumbers, cm⁻¹: 37, 60, 76, 116, 153, 237, 254, 266, 290, 305, 355, 374, 435, 470, 587, 759, 777, 817, 869, 915, 958, 992, 1008, 1038, 1058, 1081, 1098, 1110, 1127, 1144, 1171, 1188, 1264, 1286, 1300, 1316, 1333, 1359, 1368, 1399, 1403, 1408, 1431, 1434, 1473, 1494, 1511, 1515, 1521, 1524, 1655, 2973, 2978, 3006, 3014, 3022, 3031, 3066, 3070, 3074, 3084, 3098, 3498, 3543, 3582, 3846
Zero-point energy: 137.2 kcal/mol
Entropy at 298.15 K (vibrations below 60 cm^-1 counted as 60): 433.3 J/(mol K)
Rotational constants (GHz): 2.716, 0.756, 0.629

24
C6H15NO2
N 0.149 -1.253 -2.255
C 0.624 -0.052 -1.558
C -0.091 0.160 -0.224
C 0.320 -0.830 0.874
C -0.155 -2.272 0.742
O 0.584 -3.043 -0.177
C 0.148 1.598 0.254
C -0.902 2.088 1.237
O -0.677 3.428 1.645
H -0.820 -1.131 -2.525
H 0.670 -1.392 -3.110
H 1.694 -0.172 -1.377
H 0.495 0.846 -2.169
H -1.169 0.045 -0.409
H 1.410 -0.834 0.958
H -0.066 -0.456 1.826
H -1.225 -2.282 0.495
H -0.046 -2.765 1.707
H 0.460 -2.614 -1.042
H 0.149 2.287 -0.592
H 1.139 1.663 0.717
H -0.969 1.430 2.106
H -1.878 2.091 0.754
H 0.154 3.460 2.121

C1CC[C@@H]2CCOCOC[C@H]2CSC1, C11H20O2S:

Vibrational wavenumbers, cm⁻¹: 63, 81, 152, 181, 187, 203, 228, 233, 254, 280, 302, 328, 350, 392, 419, 450, 478, 498, 514, 626, 654, 679, 734, 758, 780, 802, 843, 862, 879, 917, 941, 974, 993, 1007, 1026, 1037, 1068, 1087, 1090, 1098, 1112, 1136, 1140, 1171, 1184, 1198, 1209, 1224, 1258, 1267, 1290, 1296, 1307, 1317, 1322, 1329, 1341, 1347, 1356, 1369, 1383, 1410, 1411, 1413, 1417, 1426, 1443, 1456, 1470, 1477, 1491, 1493, 1502, 1508, 1515, 1523, 2997, 3014, 3016, 3022, 3022, 3030, 3033, 3041, 3048, 3058, 3060, 3071, 3072, 3076, 3080, 3081, 3087, 3089, 3095, 3110
Zero-point energy: 191.6 kcal/mol
Entropy at 298.15 K (vibrations below 60 cm^-1 counted as 60): 466.8 J/(mol K)
Rotational constants (GHz): 1.129, 0.399, 0.333

34
C11H20O2S
C 0.918 0.978 3.144
C 1.380 0.667 1.729
C 0.938 -0.714 1.224
C 0.420 -0.706 -0.217
C 1.549 -0.181 -1.117
C 1.391 -0.315 -2.618
O 0.294 0.457 -3.102
C -0.770 -0.339 -3.524
O -1.201 -1.231 -2.542
C -1.821 -0.617 -1.430
C -0.902 0.086 -0.409
C -1.819 0.242 0.820
S -1.577 1.618 1.981
C -0.598 0.874 3.312
H 1.389 0.300 3.863
H 1.235 1.989 3.406
H 2.465 0.763 1.671
H 0.969 1.441 1.080
H 0.173 -1.130 1.880
H 1.777 -1.412 1.280
H 0.220 -1.746 -0.497
H 1.717 0.874 -0.894
H 2.472 -0.706 -0.848
H 1.264 -1.362 -2.903
H 2.289 0.067 -3.107
H -1.566 0.353 -3.808
H -0.480 -0.966 -4.370
H -2.580 0.092 -1.780
H -2.334 -1.434 -0.918
H -0.665 1.086 -0.775
H -1.879 -0.685 1.394
H -2.829 0.428 0.447
H -0.913 1.388 4.219
H -0.925 -0.161 3.411

C[C@@H]1CCC[C@@H]2C[C@@H](Oc3cccc(NN)c3)CC[C@@]21C#N, C18H25N3O:

Vibrational wavenumbers, cm⁻¹: 26, 34, 41, 89, 97, 113, 145, 161, 165, 189, 210, 224, 234, 239, 253, 281, 298, 321, 336, 358, 362, 395, 412, 431, 448, 461, 466, 507, 513, 539, 543, 568, 588, 605, 634, 638, 676, 695, 706, 779, 800, 820, 832, 838, 857, 866, 876, 904, 915, 923, 957, 970, 980, 986, 992, 997, 1007, 1012, 1040, 1058, 1070, 1087, 1102, 1110, 1126, 1131, 1161, 1170, 1177, 1184, 1191, 1208, 1221, 1238, 1250, 1274, 1294, 1299, 1305, 1316, 1326, 1338, 1339, 1347, 1349, 1357, 1372, 1376, 1382, 1393, 1396, 1402, 1411, 1420, 1427, 1448, 1486, 1493, 1494, 1499, 1507, 1510, 1512, 1514, 1524, 1540, 1649, 1654, 1694, 2278, 3008, 3019, 3023, 3024, 3027, 3036, 3037, 3046, 3048, 3055, 3073, 3077, 3086, 3096, 3100, 3106, 3114, 3118, 3188, 3194, 3210, 3217, 3448, 3563, 3594
Zero-point energy: 257.7 kcal/mol
Entropy at 298.15 K (vibrations below 60 cm^-1 counted as 60): 600.1 J/(mol K)
Rotational constants (GHz): 0.550, 0.134, 0.125

47
C18H25N3O
C -3.563 -2.860 0.853
C -2.733 -1.993 1.789
C -3.431 -0.665 2.072
C -2.644 0.191 3.053
C -1.237 0.439 2.531
C -0.492 -0.870 2.266
C 0.936 -0.634 1.770
C 0.967 -0.064 0.364
O 2.343 0.052 0.015
C 2.696 0.852 -1.028
C 4.053 0.820 -1.367
C 4.508 1.615 -2.401
C 3.644 2.448 -3.115
C 2.297 2.474 -2.775
N 1.385 3.323 -3.413
N 1.659 3.779 -4.718
C 1.820 1.668 -1.730
C 0.231 -0.983 -0.598
C -1.209 -1.211 -0.146
C -1.280 -1.778 1.285
C -0.628 -3.100 1.278
N -0.124 -4.142 1.282
H -3.052 -3.790 0.604
H -4.511 -3.114 1.327
H -3.791 -2.334 -0.074
H -2.637 -2.519 2.745
H -3.577 -0.118 1.136
H -4.427 -0.878 2.462
H -3.156 1.139 3.227
H -2.588 -0.323 4.017
H -1.296 1.040 1.620
H -0.657 1.024 3.249
H -0.433 -1.407 3.218
H 1.454 0.045 2.448
H 1.491 -1.575 1.764
H 0.513 0.932 0.365
H 4.715 0.173 -0.810
H 5.556 1.594 -2.663
H 4.025 3.067 -3.912
H 0.436 2.993 -3.361
H 2.258 4.591 -4.652
H 2.161 3.068 -5.241
H 0.767 1.705 -1.489
H 0.768 -1.934 -0.629
H 0.245 -0.574 -1.608
H -1.763 -0.271 -0.176
H -1.703 -1.894 -0.835